Effects of one substituent (calculated, gas phase, 298.15 K, ±2 kJ/mol):

Bond dissociation enthalpy

| substituent | molecule | product | bond dissociation enthalpy (kJ/mol) |
| --- | --- | --- | --- |
| ethynyl | C#CCNC(=O)NCC(N)=O | C#C[CH2] + [NH]C(=O)NCC(N)=O | 325 |
| phenyl | NC(=O)CNC(=O)NCc1ccccc1 | [NH]C(=O)NCC(N)=O + [CH2]c1ccccc1 | 332 |
| cyano | N#CCNC(=O)NCC(N)=O | [CH2]C#N + [NH]C(=O)NCC(N)=O | 336 |
| methylthio | CSCNC(=O)NCC(N)=O | [CH2]SC + [NH]C(=O)NCC(N)=O | 355 |
| acetyl | CC(=O)CNC(=O)NCC(N)=O | [CH2]C(C)=O + [NH]C(=O)NCC(N)=O | 365 |
| carboxy | NC(=O)CNC(=O)NCC(=O)O | [NH]C(=O)NCC(N)=O + [CH2]C(=O)O | 366 |
| methoxycarbonyl | COC(=O)CNC(=O)NCC(N)=O | [CH2]C(=O)OC + [NH]C(=O)NCC(N)=O | 368 |
| amino | NCNC(=O)NCC(N)=O | [CH2]N + [NH]C(=O)NCC(N)=O | 370 |
| cyclopropyl | NC(=O)CNC(=O)NCC1CC1 | [NH]C(=O)NCC(N)=O + [CH2]C1CC1 | 373 |
| carbamoyl | NC(=O)CNC(=O)NCC(N)=O | [CH2]C(N)=O + [NH]C(=O)NCC(N)=O | 374 |
| H | CNC(=O)NCC(N)=O | [CH3] + [NH]C(=O)NCC(N)=O | 377 |
| acetamido | CC(=O)NCNC(=O)NCC(N)=O | [CH2]NC(C)=O + [NH]C(=O)NCC(N)=O | 378 |
| methyl | CCNC(=O)NCC(N)=O | [CH2]C + [NH]C(=O)NCC(N)=O | 380 |
| ethyl | CCCNC(=O)NCC(N)=O | [CH2]CC + [NH]C(=O)NCC(N)=O | 383 |
| bromo | NC(=O)CNC(=O)NCBr | [NH]C(=O)NCC(N)=O + [CH2]Br | 384 |
| methoxy | COCNC(=O)NCC(N)=O | [CH2]OC + [NH]C(=O)NCC(N)=O | 385 |
| tert-butyl | CC(C)(C)CNC(=O)NCC(N)=O | [CH2]C(C)(C)C + [NH]C(=O)NCC(N)=O | 389 |
| hydroxymethyl | NC(=O)CNC(=O)NCCO | [NH]C(=O)NCC(N)=O + [CH2]CO | 389 |
| hydroxy | NC(=O)CNC(=O)NCO | [NH]C(=O)NCC(N)=O + [CH2]O | 395 |
| fluoro | NC(=O)CNC(=O)NCF | [NH]C(=O)NCC(N)=O + [CH2]F | 406 |

Deprotonation enthalpy

| substituent | molecule | product | deprotonation enthalpy (kJ/mol) |
| --- | --- | --- | --- |
| cyano | COc1c[nH]c(C#N)n1 | COc1c[n-]c(C#N)n1 | 1376 |
| methylsulfonyl | COc1c[nH]c(S(C)(=O)=O)n1 | COc1c[n-]c(S(C)(=O)=O)n1 | 1389 |
| carboxy | COc1c[nH]c(C(=O)O)n1 | COc1c[n-]c(C(=O)O)n1 | 1396 |
| trifluoromethyl | COc1c[nH]c(C(F)(F)F)n1 | COc1c[n-]c(C(F)(F)F)n1 | 1398 |
| formyl | COc1c[nH]c(C=O)n1 | COc1c[n-]c(C=O)n1 | 1409 |
| acetoxy | COc1c[nH]c(OC(C)=O)n1 | COc1c[n-]c(OC(C)=O)n1 | 1416 |
| fluoro | COc1c[nH]c(F)n1 | COc1c[n-]c(F)n1 | 1421 |
| carbamoyl | COc1c[nH]c(C(N)=O)n1 | COc1c[n-]c(C(N)=O)n1 | 1432 |
| mercapto | COc1c[nH]c(S)n1 | COc1c[n-]c(S)n1 | 1432 |
| hydroxymethyl | COc1c[nH]c(CO)n1 | COc1c[n-]c(CO)n1 | 1433 |
| acetamido | COc1c[nH]c(NC(C)=O)n1 | COc1c[n-]c(NC(C)=O)n1 | 1433 |
| vinyl | C=Cc1nc(OC)c[nH]1 | C=Cc1nc(OC)c[n-]1 | 1438 |
| benzyl | COc1c[nH]c(Cc2ccccc2)n1 | COc1c[n-]c(Cc2ccccc2)n1 | 1449 |
| hydroxy | COc1c[nH]c(O)n1 | COc1c[n-]c(O)n1 | 1453 |
| aminomethyl | COc1c[nH]c(CN)n1 | COc1c[n-]c(CN)n1 | 1453 |
| dimethylamino | COc1c[nH]c(N(C)C)n1 | COc1c[n-]c(N(C)C)n1 | 1456 |
| cyclopropyl | COc1c[nH]c(C2CC2)n1 | COc1c[n-]c(C2CC2)n1 | 1456 |
| methoxy | COc1c[nH]c(OC)n1 | COc1c[n-]c(OC)n1 | 1457 |
| isopropyl | COc1c[nH]c(C(C)C)n1 | COc1c[n-]c(C(C)C)n1 | 1458 |
| amino | COc1c[nH]c(N)n1 | COc1c[n-]c(N)n1 | 1463 |

Oxime formation with NO

| substituent | molecule | product | reaction enthalpy (kJ/mol) |
| --- | --- | --- | --- |
| methoxycarbonyl | COC(=O)CC(C#N)CC=O | COC(=O)CC(C#N)CC=NO + O | -60 |
| phenyl | N#CC(CC=O)Cc1ccccc1 | N#CC(CC=NO)Cc1ccccc1 + O | -53 |
| H | CC(C#N)CC=O | CC(C#N)CC=NO + O | -53 |
| chloro | N#CC(CCl)CC=O | N#CC(CCl)CC=NO + O | -53 |
| tert-butyl | CC(C)(C)CC(C#N)CC=O | CC(C)(C)CC(C#N)CC=NO + O | -51 |
| 4-methylphenyl | Cc1ccc(CC(C#N)CC=O)cc1 | Cc1ccc(CC(C#N)CC=NO)cc1 + O | -51 |
| acetamido | CC(=O)NCC(C#N)CC=O | CC(=O)NCC(C#N)CC=NO + O | -48 |